Computed conformers of c1cc2c(s1)[C@H](CC[C@H]1CC[C@]34CCO[C@H]3NC[C@H]14)CC2 (gas phase, atoms numbered as in the SMILES, hydrogens last, from a machine-learned potential, ±0.004 eV)

conformer: shape | ΔE (eV)
1: C4-C6-C7-C8 -60°; C6-C7-C8-C9 78°; C7-C8-C9-C10 62° | 0.000
2: C4-C6-C7-C8 174°; C6-C7-C8-C9 -67°; C7-C8-C9-C10 -180° | 0.015
3: C4-C6-C7-C8 -55°; C6-C7-C8-C9 176°; C7-C8-C9-C10 67° | 0.034
4: C4-C6-C7-C8 69°; C6-C7-C8-C9 175°; C7-C8-C9-C10 65° | 0.036
5: C4-C6-C7-C8 -55°; C6-C7-C8-C9 -87°; C7-C8-C9-C10 178° | 0.089